Enthalpies of homolysis, calculated (isolated molecules, 298.15 K, ±2 kJ/mol):

COC(O)(C#N)COC(C)=O

| bond | radicals formed | enthalpy of homolysis (kJ/mol) |
| --- | --- | --- |
| C-O | methoxy radical (C[O]) + CC(=O)OC[C](O)C#N | 323 |
| C-C | CO[C](O)C#N + [CH2]OC(C)=O | 341 |
| C-O | CO[C](C#N)COC(C)=O + hydroxyl radical ([OH]) | 375 |
| C-O | methyl radical ([CH3]) + CC(=O)OCC([O])(O)C#N | 379 |
| C-O | [CH2]C(O)(C#N)OC + CC([O])=O | 382 |
| C-C | COC(O)(C#N)CO[C]=O + methyl radical ([CH3]) | 406 |
| C-H | [CH2]C(=O)OCC(O)(C#N)OC + hydrogen atom ([H]) | 413 |
| C-H | [CH2]OC(O)(C#N)COC(C)=O + hydrogen atom ([H]) | 415 |
| C-O | COC(O)(C#N)C[O] + acetyl radical (C[C]=O) | 420 |
| C-H | COC(O)(C#N)[CH]OC(C)=O + hydrogen atom ([H]) | 426 |
| C-C | CO[C](O)COC(C)=O + [C]#N | 459 |
| O-H | COC([O])(C#N)COC(C)=O + hydrogen atom ([H]) | 469 |

NC(=O)c1cc2ccc(C3CC3)cc2o1

| bond | radicals formed | enthalpy of homolysis (kJ/mol) |
| --- | --- | --- |
| C-H | NC(=O)c1cc2ccc([C]3CC3)cc2o1 + hydrogen atom ([H]) | 403 |
| C-N | amino radical ([NH2]) + O=[C]c1cc2ccc(C3CC3)cc2o1 | 422 |
| C-H | NC(=O)c1cc2ccc(C3[CH]C3)cc2o1 + hydrogen atom ([H]) | 453 |
| C-C | N[C]=O + [c]1cc2ccc(C3CC3)cc2o1 | 459 |
| C-H | NC(=O)c1cc2c[c]c(C3CC3)cc2o1 + hydrogen atom ([H]) | 471 |
| C-C | NC(=O)c1cc2cc[c]cc2o1 + [CH]1CC1 | 473 |
| N-H | [NH]C(=O)c1cc2ccc(C3CC3)cc2o1 + hydrogen atom ([H]) | 474 |
| C-H | NC(=O)c1cc2[c]cc(C3CC3)cc2o1 + hydrogen atom ([H]) | 475 |
| C-H | NC(=O)c1cc2ccc(C3CC3)[c]c2o1 + hydrogen atom ([H]) | 480 |
| C-H | NC(=O)c1[c]c2ccc(C3CC3)cc2o1 + hydrogen atom ([H]) | 508 |

C#CCOC(=O)c1nc(N(C)C)c[nH]1

| bond | radicals formed | enthalpy of homolysis (kJ/mol) |
| --- | --- | --- |
| C-O | C#C[CH2] + CN(C)c1c[nH]c(C([O])=O)n1 | 284 |
| C-N | C#CCOC(=O)c1nc([N]C)c[nH]1 + methyl radical ([CH3]) | 291 |
| N-H | C#CCOC(=O)C1=NC(N(C)C)=C[N]1 + hydrogen atom ([H]) | 351 |
| C-H | C#C[CH]OC(=O)c1nc(N(C)C)c[nH]1 + hydrogen atom ([H]) | 365 |
| C-H | C#CCOC(=O)c1nc(N([CH2])C)c[nH]1 + hydrogen atom ([H]) | 383 |
| C-O | C#CC[O] + CN(C)c1c[nH]c([C]=O)n1 | 421 |
| C-N | C#CCOC(=O)c1n[c]c[nH]1 + C[N]C | 427 |
| C-H | C#CCOC(=O)c1nc(N(C)C)[c][nH]1 + hydrogen atom ([H]) | 462 |
| C-C | C#CCO[C]=O + CN(C)c1c[nH][c]n1 | 472 |
| C-C | [C]#C + [CH2]OC(=O)c1nc(N(C)C)c[nH]1 | 504 |
| C-H | [C]#CCOC(=O)c1nc(N(C)C)c[nH]1 + hydrogen atom ([H]) | 558 |

C=Cc1cc(S)cc(S(C)(=O)=O)c1

| bond | radicals formed | enthalpy of homolysis (kJ/mol) |
| --- | --- | --- |
| C-S | C=Cc1cc(S)cc([S](=O)=O)c1 + methyl radical ([CH3]) | 301 |
| S-H | C=Cc1cc([S])cc(S(C)(=O)=O)c1 + hydrogen atom ([H]) | 342 |
| C-S | C=Cc1c[c]cc(S)c1 + C[S](=O)=O | 346 |
| C-S | C=Cc1c[c]cc(S(C)(=O)=O)c1 + sulfanyl radical ([SH]) | 368 |
| C-H | C=[C]c1cc(S)cc(S(C)(=O)=O)c1 + hydrogen atom ([H]) | 434 |
| C-H | [CH2]S(=O)(=O)c1cc(S)cc(C=C)c1 + hydrogen atom ([H]) | 437 |
| C-H | [CH]=Cc1cc(S)cc(S(C)(=O)=O)c1 + hydrogen atom ([H]) | 465 |
| C-H | C=Cc1[c]c(S)cc(S(C)(=O)=O)c1 + hydrogen atom ([H]) | 472 |
| C-H | C=Cc1[c]c(S(C)(=O)=O)cc(S)c1 + hydrogen atom ([H]) | 479 |
| C-H | C=Cc1cc(S)[c]c(S(C)(=O)=O)c1 + hydrogen atom ([H]) | 481 |
| C-C | vinyl radical ([CH]=C) + CS(=O)(=O)c1c[c]cc(S)c1 | 488 |

CP(C)c1cccc(Cl)c1

| bond | radicals formed | enthalpy of homolysis (kJ/mol) |
| --- | --- | --- |
| C-P | methyl radical ([CH3]) + C[P]c1cccc(Cl)c1 | 294 |
| C-P | C[P]C + Clc1c[c]ccc1 | 357 |
| C-Cl | CP(C)c1c[c]ccc1 + chlorine atom ([Cl]) | 404 |
| C-H | [CH2]P(C)c1cccc(Cl)c1 + hydrogen atom ([H]) | 406 |
| C-H | CP(C)c1[c]ccc(Cl)c1 + hydrogen atom ([H]) | 470 |
| C-H | CP(C)c1c[c]cc(Cl)c1 + hydrogen atom ([H]) | 471 |
| C-H | CP(C)c1[c]c(Cl)ccc1 + hydrogen atom ([H]) | 473 |
| C-H | CP(C)c1cc[c]c(Cl)c1 + hydrogen atom ([H]) | 479 |

NCNC(=O)NCCO

| bond | radicals formed | enthalpy of homolysis (kJ/mol) |
| --- | --- | --- |
| C-C | [CH2]NC(=O)NCN + [CH2]O | 347 |
| C-N | amino radical ([NH2]) + [CH2]NC(=O)NCCO | 350 |
| C-N | [CH2]N + [NH]C(=O)NCCO | 370 |
| C-H | NCNC(=O)NC[CH]O + hydrogen atom ([H]) | 388 |
| C-H | N[CH]NC(=O)NCCO + hydrogen atom ([H]) | 388 |
| C-N | [NH]C(=O)NCN + [CH2]CO | 390 |
| C-H | NCNC(=O)N[CH]CO + hydrogen atom ([H]) | 393 |
| C-N | NCN[C]=O + [NH]CCO | 396 |
| C-N | [NH]CN + O=[C]NCCO | 400 |
| C-O | [CH2]CNC(=O)NCN + hydroxyl radical ([OH]) | 407 |
| N-H | [NH]CNC(=O)NCCO + hydrogen atom ([H]) | 428 |
| N-H | NCNC(=O)[N]CCO + hydrogen atom ([H]) | 430 |
| N-H | NC[N]C(=O)NCCO + hydrogen atom ([H]) | 436 |
| O-H | NCNC(=O)NCC[O] + hydrogen atom ([H]) | 442 |

O=C(O)N1CCOC(S)C1

| bond | radicals formed | enthalpy of homolysis (kJ/mol) |
| --- | --- | --- |
| C-S | O=C(O)N1C[CH]OCC1 + sulfanyl radical ([SH]) | 306 |
| S-H | O=C(O)N1CCOC([S])C1 + hydrogen atom ([H]) | 368 |
| C-H | O=C(O)N1[CH]C(S)OCC1 + hydrogen atom ([H]) | 389 |
| C-H | O=C(O)N1CCO[C](S)C1 + hydrogen atom ([H]) | 394 |
| C-H | O=C(O)N1[CH]COC(S)C1 + hydrogen atom ([H]) | 397 |
| C-N | O=[C]O + SC1C[N]CCO1 | 404 |
| C-H | O=C(O)N1C[CH]OC(S)C1 + hydrogen atom ([H]) | 409 |
| C-O | O=[C]N1CCOC(S)C1 + hydroxyl radical ([OH]) | 452 |
| O-H | [O]C(=O)N1CCOC(S)C1 + hydrogen atom ([H]) | 455 |

CCCC(=N)c1ccccc1

| bond | radicals formed | enthalpy of homolysis (kJ/mol) |
| --- | --- | --- |
| C-C | ethyl radical ([CH2]C) + [CH2]C(=N)c1ccccc1 | 334 |
| C-C | [CH2]CC + N=[C]c1ccccc1 | 367 |
| C-H | CC[CH]C(=N)c1ccccc1 + hydrogen atom ([H]) | 374 |
| C-C | methyl radical ([CH3]) + [CH2]CC(=N)c1ccccc1 | 376 |
| N-H | CCCC(=[N])c1ccccc1 + hydrogen atom ([H]) | 380 |
| C-H | C[CH]CC(=N)c1ccccc1 + hydrogen atom ([H]) | 412 |
| C-H | [CH2]CCC(=N)c1ccccc1 + hydrogen atom ([H]) | 425 |
| C-C | CCC[C]=N + phenyl radical ([c]1ccccc1) | 425 |
| C-H | CCCC(=N)c1[c]cccc1 + hydrogen atom ([H]) | 466 |
| C-H | CCCC(=N)c1c[c]ccc1 + hydrogen atom ([H]) | 471 |
| C-H | CCCC(=N)c1cc[c]cc1 + hydrogen atom ([H]) | 471 |